## Conformers (calculated, isolated molecules, atoms numbered as in the SMILES, hydrogens last, from a machine-learned potential, ±0.4 kJ/mol)

### CC[C@H]1C[C@@H](F)CC[C@@H]1F

conformer	shape	relative energy (kJ/mol)
1	C1-C2-C3-C4 63°; C2 on C3 equatorial; F6 on C5 equatorial; F10 on C9 equatorial	0.00
2	C1-C2-C3-C4 -62°; C2 on C3 equatorial; F6 on C5 equatorial; F10 on C9 equatorial	2.34
3	C1-C2-C3-C4 165°; C2 on C3 equatorial; F6 on C5 equatorial; F10 on C9 equatorial	4.40
4	C1-C2-C3-C4 170°; C2 on C3 axial; F6 on C5 axial; F10 on C9 axial	4.49
5	C1-C2-C3-C4 178°	19.92

### CC[C@H]1C[C@H](N(C)C)CC[C@H]1N(C)C

conformer	shape	relative energy (kJ/mol)
1	C1-C2-C3-C4 58°; C4-C5-N6-C7 -177°; C10-C11-N12-C13 -56°; C2 on C3 axial; N6 on C5 equatorial; N12 on C11 equatorial	0.00
2	C1-C2-C3-C4 151°; C4-C5-N6-C7 -177°; C10-C11-N12-C13 -50°; C2 on C3 axial; N6 on C5 equatorial; N12 on C11 equatorial	6.69
3	C1-C2-C3-C4 54°; C4-C5-N6-C7 162°; C10-C11-N12-C13 -92°; C2 on C3 axial; N6 on C5 equatorial; N12 on C11 equatorial	10.72
4	C1-C2-C3-C4 80°; C4-C5-N6-C7 61°; C10-C11-N12-C13 -48°; C2 on C3 equatorial; N6 on C5 axial; N12 on C11 axial	12.44
5	C1-C2-C3-C4 -78°; C4-C5-N6-C7 62°; C10-C11-N12-C13 -170°; C2 on C3 axial; N6 on C5 equatorial; N12 on C11 equatorial	16.43

### CC[C@H]1C[C@H](N(C)C)CC[C@@H]1N(C)C

conformer	shape	relative energy (kJ/mol)
1	C1-C2-C3-C4 72°; C4-C5-N6-C7 -179°; C10-C11-N12-C13 -47°	0.00
2	C1-C2-C3-C4 65°; C4-C5-N6-C7 73°; C10-C11-N12-C13 70°; C2 on C3 equatorial; N6 on C5 axial; N12 on C11 equatorial	0.69
3	C1-C2-C3-C4 -71°; C4-C5-N6-C7 178°; C10-C11-N12-C13 64°	3.63
4	C1-C2-C3-C4 60°; C4-C5-N6-C7 -67°; C10-C11-N12-C13 -65°	4.23
5	C1-C2-C3-C4 163°; C4-C5-N6-C7 161°; C10-C11-N12-C13 160°	5.76